Proton affinities, computed (isolated molecules, 298.15 K, machine-learned potential, ±1.9 kJ/mol):

**CC(CO)C(F)(F)F**

ion formed: atom; proton affinity (kJ/mol)
CC(C[OH2+])C(F)(F)F: O; 768.3

**CC(CO)C(F)F**

CC(C[OH2+])C(F)F: O; 791.9

**CC(CO)C(N)=O**

CC(CO)C(N)=[OH+]: O; 912.3

**CC(CO)C1CO1**

CC(CO)C1C[OH+]1: O; 864.0

**CC(CO)CC(=O)O**

CC(CO)CC(O)=[OH+]: O; 881.3

**CC(CO)CC=O**

CC(CO)CC=[OH+]: O; 873.7

**CC(CO)CCC(=O)O**

CC(CO)CCC(O)=[OH+]: O; 883.9

**CC(CO)CCc1ccccc1**

CC(C[OH2+])CCc1ccccc1: O; 850.9

**CC(CO)N(C)C**

CC(CO)[NH+](C)C: N; 978.2

**CC(CO)OC(F)(F)F**

CC(C[OH2+])OC(F)(F)F: O; 766.1
CC(CO)[OH+]C(F)(F)F: O; 751.3

**CC(CO)Oc1ccccc1**

CC(CO)[OH+]c1ccccc1: O; 842.8
CC(C[OH2+])Oc1ccccc1: O; 815.8

**CC(CO)P(C)C**

CC(CO)[PH+](C)C: P; 978.1